# Calculated tautomeric equilibria (gas phase, 298.15 K, machine-learned potential, ±0.4 kcal/mol)

tautomer A,tautomer B,ΔH (A to B) (kcal/mol),ΔG (A to B) (kcal/mol),B at equilibrium (%)
N#CCC(=CO)C1CC1,N#CCC(C=O)C1CC1,-6.8,-7.2,>99